Enthalpies of isomers of C5H5N3, calculated (isolated molecules, 298.15 K, ±1.5 kJ/mol)

isomer	relative enthalpy (kJ/mol)
N#CCc1ccn[nH]1	0.0
C#Cc1nc(N)c[nH]1	83.7